One bond to hydrogen stretched or pressed, calculated positions (Å) and forces (eV/Å, ±0.009). Atoms in the order of the SMILES, hydrogens last

molecule   bond   relaxed length (Å)  length (Å)  force on H, away from its neighbour (eV/Å)  energy above the relaxed shape (eV)
N#C/C=N\N  N5–H7  1.002               0.922       4.918                                       0.182

**N#C/C=N\N**

atom x y z Fx Fy Fz
N1 -1.771 0.684 1.406 0.043 -0.053 -0.033
C2 -1.126 -0.120 0.873 -0.056 0.068 0.032
C3 -0.251 -1.012 0.171 0.032 -0.022 -0.017
N4 0.679 -0.581 -0.610 -0.079 -0.028 0.016
N5 0.781 0.738 -0.822 -4.292 -1.208 1.782
H6 -0.358 -2.076 0.298 0.001 -0.008 0.005
H7 1.612 0.979 -1.140 4.408 1.280 -1.767
H8 0.361 1.367 -0.148 -0.057 -0.030 -0.018